Calculated acidities (gas phase, 298.15 K, ±2 kJ/mol):

CC(=O)Cc1cc(=O)c2ccccc2o1:

ion formed: atom, deprotonation enthalpy (kJ/mol)
CC(=O)[CH-]c1cc(=O)c2ccccc2o1: C, 1394
[CH2-]C(=O)Cc1cc(=O)c2ccccc2o1: C, 1487

OC1CCCC1:

[O-]C1CCCC1: O, 1570